One bond to hydrogen stretched or pressed, computed positions (Å) and forces (meV/Å, ±9). Atoms in the order of the SMILES, hydrogens last

molecule	bond	relaxed length (Å)	length (Å)	force on H, away from its neighbour (meV/Å)	energy above the relaxed shape (meV)
CN(Cc1ccc(C(F)(F)F)cc1)C(=O)CN	C5–H23	1.083	1.191	-2801	169
C=C(C#N)CO/C=C\[Si](C)(C)C	C10–H19	1.091	1.419	-4453	990
NC(=O)[C@H]1CC[C@H](Br)CC1	C10–H21	1.091	1.004	3683	148
CC#CC(=O)/C=C\CO	C8–H15	1.094	1.422	-4195	944
O=C(O)[C@@H](Nc1ccccc1)C1CCC1	O3–H16	0.967	0.851	8689	436
CC#C[C@@H](CP(C)C)OC(C)=O	C5–H18	1.094	0.962	6234	358

CN(Cc1ccc(C(F)(F)F)cc1)C(=O)CN

atom x y z Fx Fy Fz
C1 1.213 -2.054 -0.719 7 -2 -3
N2 0.808 -0.871 -1.450 -4 4 11
C3 -0.624 -0.619 -1.502 5 -6 11
C4 -1.172 -0.132 -0.183 56 19 -85
C5 -0.731 1.083 0.346 1735 1450 -1330
C6 -1.219 1.538 1.560 44 75 -18
C7 -2.161 0.780 2.255 -5 -27 16
C8 -2.655 1.269 3.583 9 -4 -16
F9 -2.882 2.588 3.572 1 3 9
F10 -3.792 0.672 3.950 5 4 6
F11 -1.762 1.041 4.559 -9 3 -16
C12 -2.607 -0.429 1.742 -16 1 3
C13 -2.108 -0.880 0.523 12 16 -2
C14 1.658 0.097 -1.889 1 -10 0
O15 1.252 1.153 -2.354 10 10 -20
C16 3.161 -0.176 -1.790 20 -22 20
N17 3.987 0.857 -2.374 -10 22 5
H18 0.735 -2.934 -1.150 -7 6 5
H19 0.918 -1.980 0.330 -4 0 -8
H20 2.285 -2.193 -0.767 6 0 2
H21 -1.122 -1.547 -1.787 2 0 -8
H22 -0.791 0.125 -2.277 -1 5 6
H23 0.057 1.732 -0.267 -1858 -1541 1421
H24 -0.886 2.483 1.963 -2 -1 5
H25 -3.340 -1.009 2.282 5 -2 4
H26 -2.456 -1.821 0.117 2 4 5
H27 3.391 -1.128 -2.271 -8 5 -4
H28 3.428 -0.288 -0.737 -9 1 -12
H29 3.754 0.951 -3.354 1 -1 6
H30 3.732 1.748 -1.965 8 -13 -14

C=C(C#N)CO/C=C\[Si](C)(C)C

atom x y z Fx Fy Fz
C1 -1.977 -2.182 -0.620 -4 -4 -49
C2 -1.797 -1.896 -1.913 3 6 60
C3 -2.493 -2.625 -2.934 -21 -32 -53
N4 -3.027 -3.182 -3.799 21 24 38
C5 -0.881 -0.809 -2.422 -30 -11 -35
O6 -0.207 -0.145 -1.381 24 17 13
C7 0.906 -0.785 -0.908 -5 -4 12
C8 1.522 -0.368 0.200 12 21 -79
Si9 0.960 1.072 1.245 -110 146 281
C10 0.979 2.641 0.234 -1119 2783 2021
C11 -0.771 0.762 1.881 33 -25 5
C12 2.145 1.216 2.680 12 -3 4
H13 -1.450 -1.626 0.139 7 13 17
H14 -2.650 -2.970 -0.318 0 -1 2
H15 -1.467 -0.056 -2.949 1 -3 6
H16 -0.170 -1.234 -3.136 9 -1 -4
H17 1.233 -1.626 -1.513 -4 1 9
H18 2.411 -0.930 0.462 -10 21 4
H19 0.542 3.750 1.004 1373 -3467 -2434
H20 1.983 2.859 -0.132 -49 264 133
H21 0.320 2.544 -0.629 -122 255 111
H22 -1.479 0.695 1.055 -19 -1 -13
H23 -0.821 -0.165 2.454 -2 -3 -10
H24 -1.093 1.575 2.534 8 14 -7
H25 1.860 2.035 3.343 -2 -13 -26
H26 3.161 1.408 2.332 -5 -3 6
H27 2.162 0.299 3.272 0 7 -11

NC(=O)[C@H]1CC[C@H](Br)CC1

atom x y z Fx Fy Fz
N1 -2.920 -1.262 -0.598 4 -6 -10
C2 -1.854 -1.192 0.244 -15 24 -53
O3 -1.811 -1.811 1.289 10 -22 39
C4 -0.724 -0.282 -0.196 -13 63 -102
C5 -0.526 0.827 0.838 -15 -15 -10
C6 0.659 1.719 0.477 5 -1 9
C7 1.912 0.877 0.334 3 16 5
Br8 3.431 2.020 -0.131 -9 -1 -3
C9 1.747 -0.208 -0.710 -39 12 -70
C10 0.560 -1.100 -0.347 -599 1616 -3011
H11 -2.918 -0.803 -1.487 -3 -3 15
H12 -3.669 -1.889 -0.367 6 6 5
H13 -0.969 0.175 -1.162 -15 0 21
H14 -0.365 0.356 1.810 2 0 16
H15 -1.432 1.431 0.921 7 -3 1
H16 0.806 2.483 1.239 3 7 7
H17 0.471 2.234 -0.468 0 1 -12
H18 2.189 0.444 1.293 8 -2 10
H19 2.658 -0.799 -0.786 5 -5 1
H20 1.580 0.261 -1.683 21 5 7
H21 0.732 -1.571 0.523 645 -1730 3187
H22 0.430 -1.870 -1.110 -8 36 -52

CC#CC(=O)/C=C\CO

atom x y z Fx Fy Fz
C1 -2.183 -3.397 0.464 9 -25 0
C2 -1.354 -2.200 0.445 -11 -8 -3
C3 -0.671 -1.203 0.450 1 27 -8
C4 0.152 -0.010 0.421 -25 -13 -46
O5 0.446 0.573 1.454 52 2 31
C6 0.582 0.427 -0.921 38 -28 44
C7 1.059 1.651 -1.193 -281 82 303
C8 1.259 2.768 -0.199 -2523 411 1815
O9 2.309 2.510 0.708 -555 171 -189
H10 -3.202 -3.143 0.749 -12 8 5
H11 -1.797 -4.113 1.187 1 7 -2
H12 -2.206 -3.868 -0.516 0 0 1
H13 0.459 -0.294 -1.717 13 -13 -6
H14 1.324 1.858 -2.224 -12 73 18
H15 0.039 3.005 0.493 3553 -675 -2128
H16 1.528 3.678 -0.730 -237 56 180
H17 1.973 1.816 1.289 -13 -75 -16

O=C(O)[C@@H](Nc1ccccc1)C1CCC1

atom x y z Fx Fy Fz
O1 -0.629 2.495 2.112 73 41 17
C2 0.401 2.138 1.604 -23 -259 -178
O3 1.565 2.788 1.773 1481 -6645 -5007
C4 0.553 0.945 0.684 -25 10 36
N5 -0.703 0.235 0.653 26 -3 -9
C6 -0.733 -1.154 0.747 -14 7 -8
C7 -1.900 -1.777 1.210 6 38 4
C8 -1.982 -3.157 1.284 -8 -9 6
C9 -0.907 -3.954 0.900 33 -24 -11
C10 0.250 -3.343 0.436 -19 34 1
C11 0.343 -1.955 0.353 -31 -46 17
C12 0.999 1.452 -0.691 1 4 -14
C13 0.892 0.519 -1.917 17 16 -10
C14 0.489 1.755 -2.751 -14 -20 16
C15 0.080 2.446 -1.433 -6 14 14
H16 1.399 3.453 2.277 -1502 6840 5147
H17 1.344 0.317 1.110 -12 10 -5
H18 -1.408 0.696 1.208 -12 1 3
H19 -2.739 -1.164 1.515 9 -11 -4
H20 -2.891 -3.614 1.650 -10 -4 1
H21 -0.971 -5.031 0.961 -2 11 -2
H22 1.093 -3.943 0.127 6 -9 0
H23 1.246 -1.509 -0.035 25 15 -7
H24 2.006 1.861 -0.609 -2 -2 -2
H25 1.778 -0.040 -2.212 -7 2 5
H26 0.049 -0.160 -1.806 -11 -8 5
H27 1.359 2.236 -3.196 11 3 -6
H28 -0.276 1.623 -3.512 5 -2 1
H29 0.280 3.510 -1.317 -2 -9 -5
H30 -0.964 2.241 -1.195 7 4 -3

CC#C[C@@H](CP(C)C)OC(C)=O

atom x y z Fx Fy Fz
C1 -4.151 0.605 2.163 -2 26 -4
C2 -2.885 0.557 1.440 -18 1 15
C3 -1.843 0.526 0.834 35 2 -11
C4 -0.559 0.464 0.140 -18 -45 -124
C5 0.268 -0.733 0.594 -996 -501 -5855
P6 1.887 -0.920 -0.285 6 -16 -105
C7 2.515 -2.342 0.695 -22 27 21
C8 2.828 0.436 0.516 3 11 18
O9 -0.825 0.345 -1.274 -6 37 -26
C10 -0.064 1.103 -2.090 -11 1 39
C11 -0.356 0.787 -3.523 -21 -13 -19
O12 0.745 1.908 -1.703 -2 5 -5
H13 -4.217 1.510 2.764 -1 -3 -8
H14 -4.987 0.597 1.467 2 0 0
H15 -4.250 -0.252 2.825 -4 -23 12
H16 -0.009 1.390 0.299 7 9 5
H17 -0.313 -1.641 0.417 1 23 -97
H18 0.415 -0.659 1.542 1014 483 6132
H19 1.941 -3.236 0.454 -5 -11 -4
H20 3.554 -2.528 0.429 13 -3 2
H21 2.453 -2.158 1.769 9 -12 2
H22 2.480 1.392 0.128 1 -1 -1
H23 3.883 0.335 0.262 -14 -6 4
H24 2.724 0.419 1.603 7 6 7
H25 -1.428 0.711 -3.685 18 4 3
H26 0.081 1.549 -4.158 0 2 2
H27 0.090 -0.180 -3.753 2 -2 -3